Calculated enthalpies of homolysis of CC(=O)OCOC(=O)C(O)CO (isolated molecules, 298.15 K, ±0.5 kcal/mol)

| bond | radicals formed | enthalpy of homolysis (kcal/mol) |
| --- | --- | --- |
| C-C | [CH3] + O=[C]OCOC(=O)C(O)CO | 96.8 |
| C-O | C[C]=O + [O]COC(=O)C(O)CO | 97.0 |
| C-O | CC([O])=O + [CH2]OC(=O)C(O)CO | 90.1 |
| C-O | [CH2]OC(C)=O + [O]C(=O)C(O)CO | 93.3 |
| C-O | CC(=O)OC[O] + O=[C]C(O)CO | 98.6 |
| C-C | CC(=O)OCO[C]=O + O[CH]CO | 90.3 |
| C-O | CC(=O)OCOC(=O)[CH]CO + [OH] | 91.7 |
| C-C | CC(=O)OCOC(=O)[CH]O + [CH2]O | 75.3 |
| C-O | [CH2]C(O)C(=O)OCOC(C)=O + [OH] | 96.9 |
| C-H | [CH2]C(=O)OCOC(=O)C(O)CO + [H] | 99.6 |
| C-H | CC(=O)O[CH]OC(=O)C(O)CO + [H] | 101.5 |
| C-H | CC(=O)OCOC(=O)[C](O)CO + [H] | 86.8 |
| O-H | CC(=O)OCOC(=O)C([O])CO + [H] | 111.5 |
| C-H | CC(=O)OCOC(=O)C(O)[CH]O + [H] | 98.4 |
| O-H | CC(=O)OCOC(=O)C(O)C[O] + [H] | 109.2 |